# Computed bond dissociation enthalpies of CNc1ccccc1F (isolated molecules, 298.15 K, ±0.5 kcal/mol)

bond: radicals formed; bond dissociation enthalpy (kcal/mol)
C-N: [CH3] (methyl radical) + [NH]c1ccccc1F; 72.1
N-H: C[N]c1ccccc1F + [H] (hydrogen atom); 91.2
C-H: [CH2]Nc1ccccc1F + [H] (hydrogen atom); 91.5
C-N: C[NH] + Fc1[c]cccc1; 102.7
C-H: CNc1c[c]ccc1F + [H] (hydrogen atom); 113.1
C-H: CNc1[c]cccc1F + [H] (hydrogen atom); 113.1
C-H: CNc1cc[c]cc1F + [H] (hydrogen atom); 113.9
C-H: CNc1ccc[c]c1F + [H] (hydrogen atom); 114.8
C-F: CNc1[c]cccc1 + [F] (fluorine atom); 126.4